Acidities of Cc1cnccc1CN (calculated, gas phase, 298.15 K, from a machine-learned potential, ±2 kJ/mol)

{"ion_formed": "Cc1cnccc1C[NH-]", "atom": "N", "deprotonation_enthalpy_kj_per_mol": 1613.2}